## Calculated electron affinities of radicals (gas phase, 298.15 K, machine-learned potential, ±1.9 kJ/mol)

| radical | anion | electron affinity (kJ/mol) |
| --- | --- | --- |
| [NH]CC1CCN(CO)C1 | [NH-]CC1CCN(CO)C1 | 92.9 |
| O=CCNC(=O)[CH]F | O=CCNC(=O)[CH-]F | 169.3 |
| O=C[CH]NC(=O)CF | O=C[CH-]NC(=O)CF | 195.2 |
| NCC1CCN(C[O])C1 | NCC1CCN(C[O-])C1 | 208.3 |
| COc1nc([S])no1 | COc1nc([S-])no1 | 284.9 |
| O=CC[N]C(=O)CF | O=CC[N-]C(=O)CF | 332.7 |
| [O]c1ccc(C=O)cn1 | O=Cc1ccc([O-])nc1 | 337.9 |